Calculated electron affinities of radicals (gas phase, 298.15 K, from a machine-learned potential, ±1.8 kJ/mol)

radical,anion,electron affinity (kJ/mol)
CC([CH]C#N)OO,CC([CH-]C#N)OO,194.6
CC(CC#N)O[O],CC(CC#N)O[O-],185.7
CC([CH]C(=O)O)OO,CC([CH-]C(=O)O)OO,234.4
CC(CC([O])=O)OO,CC(CC(=O)[O-])OO,386.9
CC(F)O[O],CC(F)O[O-],165.5